**Conformers, calculated (gas phase, atoms numbered as in the SMILES, hydrogens last, from a machine-learned potential, ±0.4 kJ/mol)**

CC(C)[C@@H]1[C@@H]2NCC[C@H]2N[C@@H](Oc2cncs2)S[C@@H]1C(C)C:

| conformer | shape | relative energy (kJ/mol) |
| --- | --- | --- |
| 1 | C1-C2-C4-C5 -37°; N10-C11-O12-C13 -171°; C11-O12-C13-C14 -156°; S18-C19-C20-C21 -179° | 0.00 |
| 2 | C1-C2-C4-C5 33°; N10-C11-O12-C13 71°; C11-O12-C13-C14 107°; S18-C19-C20-C21 -65° | 0.22 |
| 3 | C1-C2-C4-C5 40°; N10-C11-O12-C13 70°; C11-O12-C13-C14 122°; S18-C19-C20-C21 97° | 0.29 |
| 4 | C1-C2-C4-C5 -88°; N10-C11-O12-C13 -165°; C11-O12-C13-C14 -2°; S18-C19-C20-C21 -167° | 0.98 |
| 5 | C1-C2-C4-C5 27°; N10-C11-O12-C13 -166°; C11-O12-C13-C14 0°; S18-C19-C20-C21 65° | 4.50 |

CC(C)[C@@H]1[C@@H]2NCC[C@H]2N[C@H](Oc2cncs2)S[C@@H]1C(C)C:

| conformer | shape | relative energy (kJ/mol) |
| --- | --- | --- |
| 1 | C1-C2-C4-C5 -88°; N10-C11-O12-C13 75°; C11-O12-C13-C14 -14°; S18-C19-C20-C21 72° | 0.00 |
| 2 | C1-C2-C4-C5 -89°; N10-C11-O12-C13 69°; C11-O12-C13-C14 13°; S18-C19-C20-C21 73° | 2.51 |
| 3 | C1-C2-C4-C5 -89°; N10-C11-O12-C13 61°; C11-O12-C13-C14 33°; S18-C19-C20-C21 73° | 3.02 |
| 4 | C1-C2-C4-C5 -96°; N10-C11-O12-C13 178°; C11-O12-C13-C14 121°; S18-C19-C20-C21 66° | 6.37 |
| 5 | C1-C2-C4-C5 31°; N10-C11-O12-C13 70°; C11-O12-C13-C14 12°; S18-C19-C20-C21 66° | 8.40 |

CO[C@@H]1NCCC[C@@H]1F:

| conformer | shape | relative energy (kJ/mol) |
| --- | --- | --- |
| 1 | C1-O2-C3-N4 -150°; O2 on C3 axial; F9 on C8 equatorial | 0.00 |
| 2 | C1-O2-C3-N4 -71°; O2 on C3 axial; F9 on C8 equatorial | 6.83 |
| 3 | C1-O2-C3-N4 61°; O2 on C3 equatorial; F9 on C8 axial | 15.61 |
| 4 | C1-O2-C3-N4 -136°; O2 on C3 axial; F9 on C8 equatorial | 17.15 |
| 5 | C1-O2-C3-N4 -173°; O2 on C3 equatorial; F9 on C8 axial | 19.69 |

CO[C@@H]1NCCC[C@H]1F:

| conformer | shape | relative energy (kJ/mol) |
| --- | --- | --- |
| 1 | C1-O2-C3-N4 -74°; O2 on C3 equatorial; F9 on C8 equatorial | 0.00 |
| 2 | C1-O2-C3-N4 -138°; O2 on C3 equatorial; F9 on C8 equatorial | 9.09 |
| 3 | C1-O2-C3-N4 -68° | 15.31 |
| 4 | C1-O2-C3-N4 -170° | 16.28 |
| 5 | C1-O2-C3-N4 72°; O2 on C3 equatorial; F9 on C8 equatorial | 18.98 |

N#Cc1ccc([C@@H]2C(=O)NC(=O)[C@@H]2C2CC2)cc1:

| conformer | shape | relative energy (kJ/mol) |
| --- | --- | --- |
| 1 | C5-C6-C7-C8 29°; C11-C13-C14-C15 82° | 0.00 |
| 2 | C5-C6-C7-C8 33°; C11-C13-C14-C15 40° | 0.13 |
| 3 | C5-C6-C7-C8 37°; C11-C13-C14-C15 84° | 1.55 |

N#Cc1ccc([C@@H]2C(=O)NC(=O)[C@H]2C2CC2)cc1:

| conformer | shape | relative energy (kJ/mol) |
| --- | --- | --- |
| 1 | C5-C6-C7-C8 42°; C11-C13-C14-C15 -85° | 0.00 |
| 2 | C5-C6-C7-C8 47°; C11-C13-C14-C15 35° | 1.96 |
| 3 | C5-C6-C7-C8 -116°; C11-C13-C14-C15 155° | 3.42 |
| 4 | C5-C6-C7-C8 -123°; C11-C13-C14-C15 155° | 3.78 |
| 5 | C5-C6-C7-C8 172°; C11-C13-C14-C15 81° | 5.16 |